# Calculated bonds broken and formed (gas phase, 298.15 K, bond dissociation enthalpies in kcal/mol, machine-learned potential, ±0.5 kcal/mol)

C#Cc1coc(C=O)n1 + hydrogen sulfide (S) -> mercaptoacetylene (C#CS) + O=Cc1ncco1: ΔH 8.6 kcal/mol
  broken: C-C in C#Cc1coc(C=O)n1 144.6, S-H in hydrogen sulfide (S) 90.9
  formed: C-S in mercaptoacetylene (C#CS) 107.5, C-H in O=Cc1ncco1 119.4